# Computed bonds broken and formed (isolated molecules, 298.15 K, bond dissociation enthalpies in kcal/mol, ±0.6 kcal/mol)

CSCC#Cc1ccncc1 + CCl -> C + CSCC#Cc1ccncc1Cl: ΔH -4.4 kcal/mol
  broken: H-C in CSCC#Cc1ccncc1 114.3, C-Cl in CCl 83.6
  formed: H-C in C 104.7, C-Cl in CSCC#Cc1ccncc1Cl 97.6